## Heats of reaction, computed (isolated molecules, 298.15 K, ±0.03 eV)

reaction: type; heat of reaction (eV)
C#CCNCC(=O)O + C -> C#CCNCC + O=CO: exchange of groups with methane; 0.367
C#CCNCC(=O)O + CN -> C#CCNCC(=O)NC + O: condensation of the acid with methylamine; -0.364